Calculated positions (Å) and forces (eV/Å, ±0.009), distorted molecules. Atoms in the order of the SMILES, hydrogens last

C=C[C@H](S)C[C@@H](C=C)[S@](C)=O:

Energy above the relaxed shape: 3.806 eV

| atom | x (Å) | y (Å) | z (Å) | Fx (eV/Å) | Fy (eV/Å) | Fz (eV/Å) |
| --- | --- | --- | --- | --- | --- | --- |
| C1 | 0.885 | 3.051 | -2.334 | 4.211 | 5.339 | -0.285 |
| C2 | -0.036 | 2.218 | -2.039 | -0.510 | -3.064 | -0.527 |
| C3 | 0.351 | 0.857 | -1.385 | -1.345 | 1.075 | -2.200 |
| S4 | 0.156 | -0.559 | -2.584 | -1.261 | 0.450 | -0.148 |
| C5 | -0.612 | 0.753 | -0.259 | 8.100 | -1.609 | 4.175 |
| C6 | -0.219 | -0.507 | 0.653 | -1.577 | 2.140 | -1.639 |
| C7 | 1.214 | -0.355 | 1.223 | -6.012 | -2.914 | -3.244 |
| C8 | 1.979 | -1.368 | 1.190 | -3.280 | -5.222 | -5.646 |
| S9 | -1.670 | -0.542 | 1.900 | 1.795 | -2.198 | 0.585 |
| C10 | -1.252 | -2.368 | 2.445 | 0.622 | 3.035 | -2.522 |
| O11 | -2.978 | -0.728 | 1.244 | -0.042 | 0.473 | -0.764 |
| H12 | 0.693 | 4.085 | -2.856 | 0.201 | -2.227 | 0.951 |
| H13 | 1.940 | 3.001 | -1.885 | -1.521 | -0.238 | -0.960 |
| H14 | -0.981 | 2.455 | -2.506 | -0.588 | -0.818 | 0.490 |
| H15 | 1.465 | 0.810 | -1.161 | -1.609 | 0.268 | 0.157 |
| H16 | -1.234 | -0.451 | -2.798 | 1.522 | -0.006 | 0.334 |
| H17 | -1.558 | 0.851 | -0.326 | -6.606 | 0.078 | -1.877 |
| H18 | -0.364 | 1.589 | 0.369 | 0.274 | 0.848 | 0.519 |
| H19 | -0.439 | -1.272 | -0.116 | 0.770 | -0.662 | 1.039 |
| H20 | 1.332 | 0.308 | 1.903 | 0.955 | 5.077 | 3.962 |
| H21 | 1.765 | -2.276 | 0.436 | 0.132 | 2.038 | 1.847 |
| H22 | 2.866 | -1.422 | 1.512 | 6.555 | -0.130 | 3.016 |
| H23 | -0.238 | -2.250 | 2.777 | 0.279 | -0.755 | 0.358 |
| H24 | -1.448 | -2.907 | 1.516 | 0.355 | -0.085 | 0.323 |
| H25 | -2.015 | -2.449 | 3.122 | -1.421 | -0.893 | 2.054 |

CC(=O)N[C@H]1C(=O)N[C@H]1c1ccncc1:

Energy above the relaxed shape: 0.469 eV

| atom | x (Å) | y (Å) | z (Å) | Fx (eV/Å) | Fy (eV/Å) | Fz (eV/Å) |
| --- | --- | --- | --- | --- | --- | --- |
| C1 | 1.473 | 0.149 | 2.803 | -0.004 | 0.013 | 0.019 |
| C2 | 0.958 | 1.000 | 1.675 | 0.010 | -0.016 | 0.017 |
| O3 | 0.141 | 1.891 | 1.834 | -0.001 | 0.011 | 0.025 |
| N4 | 1.434 | 0.700 | 0.435 | -0.004 | 0.030 | -0.016 |
| C5 | 0.965 | 1.424 | -0.698 | -0.286 | 0.094 | 0.180 |
| C6 | 1.599 | 1.038 | -2.045 | -9.141 | 0.914 | 3.553 |
| O7 | 2.631 | 0.941 | -2.426 | 10.230 | -0.924 | -3.697 |
| N8 | 0.367 | 0.829 | -2.598 | -0.714 | -0.060 | -0.136 |
| C9 | -0.400 | 1.015 | -1.368 | 0.015 | -0.002 | -0.034 |
| C10 | -1.035 | -0.213 | -0.790 | -0.026 | 0.020 | 0.010 |
| C11 | -1.883 | -0.096 | 0.309 | 0.011 | 0.002 | 0.008 |
| C12 | -2.410 | -1.247 | 0.876 | 0.011 | -0.018 | -0.020 |
| N13 | -2.161 | -2.482 | 0.426 | -0.012 | -0.014 | 0.004 |
| C14 | -1.356 | -2.581 | -0.632 | 0.008 | -0.027 | -0.009 |
| C15 | -0.770 | -1.491 | -1.268 | -0.003 | 0.019 | 0.031 |
| H16 | 2.382 | -0.389 | 2.544 | 0.004 | -0.001 | 0.005 |
| H17 | 1.651 | 0.784 | 3.666 | 0.001 | -0.014 | -0.014 |
| H18 | 0.700 | -0.572 | 3.066 | -0.002 | -0.005 | 0.000 |
| H19 | 2.088 | -0.050 | 0.307 | -0.003 | -0.016 | 0.022 |
| H20 | 0.998 | 2.496 | -0.507 | -0.010 | -0.022 | 0.010 |
| H21 | 0.098 | 0.560 | -3.530 | -0.043 | 0.003 | 0.023 |
| H22 | -1.112 | 1.837 | -1.413 | -0.022 | -0.005 | 0.020 |
| H23 | -2.104 | 0.873 | 0.735 | 0.000 | -0.001 | -0.011 |
| H24 | -3.063 | -1.179 | 1.736 | -0.013 | 0.002 | 0.010 |
| H25 | -1.164 | -3.585 | -0.992 | -0.009 | 0.020 | 0.014 |
| H26 | -0.118 | -1.645 | -2.116 | 0.005 | 0.000 | -0.014 |

S=C(CS)OCc1ccncc1:

Energy above the relaxed shape: 2.738 eV

| atom | x (Å) | y (Å) | z (Å) | Fx (eV/Å) | Fy (eV/Å) | Fz (eV/Å) |
| --- | --- | --- | --- | --- | --- | --- |
| S1 | -3.247 | -1.455 | 0.115 | 0.659 | 2.425 | 0.128 |
| C2 | -2.467 | 0.053 | 0.375 | 1.386 | -4.850 | 0.347 |
| C3 | -3.086 | 1.324 | 0.796 | 2.363 | -0.037 | -1.930 |
| S4 | -3.275 | 2.222 | -0.764 | 0.507 | 1.385 | -0.403 |
| O5 | -1.088 | 0.065 | 0.411 | -1.266 | 3.699 | 0.923 |
| C6 | -0.216 | -0.962 | 0.043 | -6.729 | -5.143 | 0.970 |
| C7 | 1.125 | -0.691 | -0.126 | -0.972 | 5.705 | -3.008 |
| C8 | 1.515 | 0.417 | -0.834 | -0.655 | 5.599 | -1.705 |
| C9 | 2.882 | 0.862 | -0.959 | -6.531 | -2.490 | 0.655 |
| N10 | 3.724 | 0.114 | -0.429 | 5.936 | -2.428 | 2.183 |
| C11 | 3.425 | -0.958 | 0.297 | -0.643 | -0.441 | -0.512 |
| C12 | 2.068 | -1.318 | 0.447 | 6.652 | -3.072 | 2.170 |
| H13 | -4.021 | 1.250 | 1.208 | -1.875 | -0.538 | 1.369 |
| H14 | -2.332 | 1.837 | 1.385 | -0.319 | 0.417 | 0.096 |
| H15 | -4.153 | 1.460 | -1.402 | -0.215 | -0.481 | 0.245 |
| H16 | -0.754 | -1.349 | -0.859 | 0.969 | -0.369 | 0.300 |
| H17 | -0.379 | -1.804 | 0.865 | 0.422 | 1.371 | -1.649 |
| H18 | 0.758 | 1.278 | -1.100 | 1.043 | -2.255 | 0.096 |
| H19 | 3.151 | 1.708 | -1.431 | 0.781 | 2.753 | -1.622 |
| H20 | 4.263 | -1.593 | 0.682 | -0.975 | 0.840 | -0.252 |
| H21 | 1.883 | -2.179 | 0.963 | -0.538 | -2.089 | 1.598 |